Computed torsional energies (gas phase, the rest relaxed at each angle, atoms numbered as in the SMILES, hydrogens last, ±0.1 kcal/mol)

ClCc1ccn[nH]1

Cl1-C2-C3-C4 angle (degrees)	relative energy (kcal/mol)
0	2.0
30	1.9
60	1.3
90	0.4
120	0.0
150	0.1
180	0.5
210	0.1
240	0.0
270	0.4
300	1.3
330	1.9

N#CC[C@@H]1CC(=O)NC1=O

C2-C3-C4-C5 angle (degrees)	relative energy (kcal/mol)
0	3.1
30	0.9
60	0.1
90	3.4
120	7.1
150	5.2
180	2.9
210	3.2
240	3.6
270	1.3
300	0.0
330	2.0

C=C[C@@H]1C[C@@H]1S(C)(=O)=O

C4-C5-S6-C7 angle (degrees)	relative energy (kcal/mol)
0	6.0
30	5.6
60	2.9
90	1.5
120	3.2
150	5.8
180	3.1
210	0.2
240	1.6
270	6.8
300	7.1
330	6.9

O[C@@H](S)Cl

H5-O1-C2-S3 angle (degrees)	relative energy (kcal/mol)
0	2.9
30	4.7
60	5.5
90	5.7
120	5.0
150	3.4
180	2.7
210	3.6
240	3.9
270	2.0
300	0.1
330	0.5

glyoxal, O=CC=O

O1-C2-C3-O4 angle (degrees)	relative energy (kcal/mol)
0	4.6
30	4.9
60	5.8
90	5.8
120	3.2
150	0.8
180	0.0
210	0.8
240	3.2
270	5.8
300	5.8
330	4.9

Cc1ccc(C(=O)C2CC2)cc1

C4-C5-C6-O7 angle (degrees)	relative energy (kcal/mol)
0	0.1
30	0.4
60	3.0
90	5.2
120	2.9
150	0.3
180	0.0
210	0.3
240	2.9
270	5.2
300	3.0
330	0.4